Enthalpies of homolysis of C#CC(O)(O)CCN, calculated (isolated molecules, 298.15 K, ±1.9 kJ/mol):

| bond | radicals formed | enthalpy of homolysis (kJ/mol) |
| --- | --- | --- |
| C-C | C#C[C](O)O + [CH2]CN | 351.9 |
| C-O | C#C[C](O)CCN + [OH] (hydroxyl radical) | 362.4 |
| C-C | C#CC([CH2])(O)O + [CH2]N | 370.7 |
| C-N | C#CC(O)(O)C[CH2] + [NH2] (amino radical) | 373.6 |
| C-H | C#CC(O)(O)C[CH]N + [H] (hydrogen atom) | 394.0 |
| N-H | C#CC(O)(O)CC[NH] + [H] (hydrogen atom) | 421.2 |
| C-H | C#CC(O)(O)[CH]CN + [H] (hydrogen atom) | 429.9 |
| O-H | C#CC([O])(O)CCN + [H] (hydrogen atom) | 463.0 |
| C-C | [C]#C + NCC[C](O)O | 488.5 |
| C-H | [C]#CC(O)(O)CCN + [H] (hydrogen atom) | 556.9 |